Binding of pairs of molecules (computed, gas phase, best geometry found, against the relaxed molecules far apart, ±0.004 eV)

pair: energy gained on contact (eV)
CN(CCl)N=O with methanol (CO): 0.164
hydrogen peroxide (OO) with bromine (BrBr): 0.164
NC/C=C/S with hydrogen cyanide (C#N): 0.283
bromide ([Br-]) with formaldehyde (C=O): 0.475
O=C(O)CC[SiH3] with formamide (NC=O): 0.656
NC(=O)[C@@H]1CO1 with OC=O: 0.700